Computed proton affinities (gas phase, 298.15 K, ±2 kJ/mol)

**CC(=O)NN1CC(C)CC1=O**

ion formed               atom  proton affinity (kJ/mol)
CC(=O)NN1CC(C)CC1=[OH+]  O     909
CC(=[OH+])NN1CC(C)CC1=O  O     905

**Cc1ccc(C=CC(=O)CC(C)(C)C)cc1**

ion formed                        atom  proton affinity (kJ/mol)
Cc1ccc(C=CC(=[OH+])CC(C)(C)C)cc1  O     919

**O=Cc1cc(-c2ccccc2)[nH]n1**

ion formed                    atom  proton affinity (kJ/mol)
O=Cc1cc(-c2ccccc2)[nH][nH+]1  N     893
[OH+]=Cc1cc(-c2ccccc2)[nH]n1  O     859

**COCC(Cl)CC(N)=O**

ion formed           atom  proton affinity (kJ/mol)
COCC(Cl)CC(N)=[OH+]  O     927

**C#CC(C[N+](=O)[O-])C(=O)NCC(C)C**

ion formed                           atom  proton affinity (kJ/mol)
C#CC(C[N+](=O)[O-])C(=[OH+])NCC(C)C  O     898